## Conformers of FC/C=C/CF, calculated (gas phase, atoms numbered as in the SMILES, hydrogens last, ±0.4 kJ/mol)

{"conformer": "1", "shape": "F1-C2-C3-C4 0°; C3-C4-C5-F6 -1°", "relative_energy_kj_per_mol": 0.0}
{"conformer": "2", "shape": "F1-C2-C3-C4 -122°; C3-C4-C5-F6 123°", "relative_energy_kj_per_mol": 2.8}

12
FC/C=C/CF conformer 1, 0.0 kJ/mol
F -1.813 -1.683 -0.085
C -1.042 -1.190 -1.122
C -0.059 -0.182 -0.636
C 0.060 0.182 0.636
C 1.042 1.190 1.123
F 1.821 1.675 0.087
H -1.719 -0.750 -1.856
H -0.534 -2.037 -1.586
H 0.581 0.260 -1.390
H -0.580 -0.261 1.389
H 1.712 0.754 1.864
H 0.532 2.041 1.577

12
FC/C=C/CF conformer 2, 2.8 kJ/mol
F -0.364 -2.828 0.238
C -0.663 -1.611 0.842
C -0.421 -0.500 -0.119
C 0.422 0.502 0.121
C 0.662 1.611 -0.842
F 0.378 2.830 -0.236
H -0.037 -1.512 1.727
H -1.710 -1.655 1.140
H -0.980 -0.534 -1.047
H 0.981 0.536 1.049
H 1.706 1.646 -1.153
H 0.025 1.515 -1.720